Heats of reaction, calculated (gas phase, 298.15 K, from a machine-learned potential, ±2 kJ/mol)

reaction	type	heat of reaction (kJ/mol)	ΔG (kJ/mol)
Sc1cncc(Br)c1 + ClCl (chlorine) = Sc1cnc(Cl)c(Br)c1 + Cl (hydrogen chloride)	chlorination of the aromatic ring	-118	-116
Sc1cncc(Br)c1 + O[N+](=O)[O-] (nitric acid) = O=[N+]([O-])c1ncc(S)cc1Br + O (water)	nitration of the aromatic ring with nitric acid	-96	-91
C=CN1CCC(O)C1 + O (water) = CC(O)N1CCC(O)C1	addition of water to the C=C bond	-46	1
C=CN1CCC(O)C1 + Cl (hydrogen chloride) = OC1CCN(CCCl)C1	addition of hydrogen chloride to the C=C bond	-38	5
O=CC1=CCC1 + Br (hydrogen bromide) = O=CC1(Br)CCC1	addition of hydrogen bromide to the C=C bond	-79	-33
O=CC1=CCC1 + O (water) = OC(O)C1=CCC1	hydration of the carbonyl group	-17	30
COC(=O)c1ccc2nc(CN)[nH]c2c1 + C (methane) = COC=O (methyl formate) + Cc1ccc2nc(CN)[nH]c2c1	exchange of groups with methane	48	35
COC(=O)c1ccc2nc(CN)[nH]c2c1 + O (water) = CO (methanol) + NCc1nc2ccc(C(=O)O)cc2[nH]1	hydrolysis of the C(=O)-O bond	20	15